**Reaction thermochemistry (computed, isolated molecules, 298.15 K, ±0.6 to 1.1 kcal/mol)**

| reaction | reaction enthalpy (kcal/mol) |
| --- | --- |
| CN(C)C1(Cl)CNC1 + Cl (hydrogen chloride) → CN(C)C1CNC1 + ClCl (chlorine) | 36.0 |
| CN(C)C1COCC2(O)SCCC2(C)C1Cl + Cl (hydrogen chloride) → CN(C)C1COCC2(O)SCCC2(C)C1 + ClCl (chlorine) | 27.2 |
| CN(C)C1CSC2(Cl)CCNC12 + Cl (hydrogen chloride) → CN(C)C1CSC2CCNC21 + ClCl (chlorine) | 29.7 |
| CN(C)C1CSC(Cl)C(C(=O)NC2CCCC2)C1 + Cl (hydrogen chloride) → CN(C)C1CSCC(C(=O)NC2CCCC2)C1 + ClCl (chlorine) | 27.6 |
| CN(C)C1Cc2c(sc(Cl)c2S)C(Cl)N1 + Cl (hydrogen chloride) → CN(C)C1Cc2c(sc(Cl)c2S)CN1 + ClCl (chlorine) | 34.0 |
| CN(C)C1NC2CCNC2(NC(=O)c2cccc(Cl)c2)CS1 + Cl (hydrogen chloride) → CN(C)C1NC2CCNC2(NC(=O)c2ccccc2)CS1 + ClCl (chlorine) | 29.1 |
| CN(C)C1NCCC1(S)Cl + Cl (hydrogen chloride) → CN(C)C1NCCC1S + ClCl (chlorine) | 28.4 |